**Enthalpies of homolysis, calculated (gas phase, 298.15 K, machine-learned potential, ±0.5 kcal/mol)**

**C=CC(CO)SC=CC=O**

{"bond": "C-C", "radicals_formed": "[CH]=C + O=CC=CS[CH]CO", "enthalpy_of_homolysis_kcal_per_mol": 95.6}
{"bond": "C-C", "radicals_formed": "C=C[CH]SC=CC=O + [CH2]O", "enthalpy_of_homolysis_kcal_per_mol": 69.9}
{"bond": "C-O", "radicals_formed": "[CH2]C(C=C)SC=CC=O + [OH]", "enthalpy_of_homolysis_kcal_per_mol": 94.4}
{"bond": "C-S", "radicals_formed": "C=C[CH]CO + O=CC=C[S]", "enthalpy_of_homolysis_kcal_per_mol": 58.6}
{"bond": "C-S", "radicals_formed": "C=CC([S])CO + [CH]=CC=O", "enthalpy_of_homolysis_kcal_per_mol": 88.9}
{"bond": "C-C", "radicals_formed": "[CH]=CSC(C=C)CO + [CH]=O", "enthalpy_of_homolysis_kcal_per_mol": 98.1}
{"bond": "C-H", "radicals_formed": "[CH]=CC(CO)SC=CC=O + [H]", "enthalpy_of_homolysis_kcal_per_mol": 110.6}
{"bond": "C-H", "radicals_formed": "C=[C]C(CO)SC=CC=O + [H]", "enthalpy_of_homolysis_kcal_per_mol": 108.9}
{"bond": "C-H", "radicals_formed": "C=C[C](CO)SC=CC=O + [H]", "enthalpy_of_homolysis_kcal_per_mol": 82.4}
{"bond": "C-H", "radicals_formed": "C=CC([CH]O)SC=CC=O + [H]", "enthalpy_of_homolysis_kcal_per_mol": 96.1}
{"bond": "O-H", "radicals_formed": "C=CC(C[O])SC=CC=O + [H]", "enthalpy_of_homolysis_kcal_per_mol": 106.7}
{"bond": "C-H", "radicals_formed": "C=CC(CO)S[C]=CC=O + [H]", "enthalpy_of_homolysis_kcal_per_mol": 105.2}
{"bond": "C-H", "radicals_formed": "C=CC(CO)SC=[C]C=O + [H]", "enthalpy_of_homolysis_kcal_per_mol": 111.8}
{"bond": "C-H", "radicals_formed": "C=CC(CO)SC=C[C]=O + [H]", "enthalpy_of_homolysis_kcal_per_mol": 91.3}

**C=CC(CO)SC=CO**

{"bond": "C-C", "radicals_formed": "[CH]=C + OC=CS[CH]CO", "enthalpy_of_homolysis_kcal_per_mol": 94.4}
{"bond": "C-C", "radicals_formed": "C=C[CH]SC=CO + [CH2]O", "enthalpy_of_homolysis_kcal_per_mol": 70.4}
{"bond": "C-O", "radicals_formed": "[CH2]C(C=C)SC=CO + [OH]", "enthalpy_of_homolysis_kcal_per_mol": 94.1}
{"bond": "C-S", "radicals_formed": "C=C[CH]CO + OC=C[S]", "enthalpy_of_homolysis_kcal_per_mol": 48.3}
{"bond": "C-S", "radicals_formed": "C=CC([S])CO + [CH]=CO", "enthalpy_of_homolysis_kcal_per_mol": 90.9}
{"bond": "C-O", "radicals_formed": "[CH]=CSC(C=C)CO + [OH]", "enthalpy_of_homolysis_kcal_per_mol": 112.2}
{"bond": "C-H", "radicals_formed": "[CH]=CC(CO)SC=CO + [H]", "enthalpy_of_homolysis_kcal_per_mol": 111.8}
{"bond": "C-H", "radicals_formed": "C=[C]C(CO)SC=CO + [H]", "enthalpy_of_homolysis_kcal_per_mol": 108.9}
{"bond": "C-H", "radicals_formed": "C=C[C](CO)SC=CO + [H]", "enthalpy_of_homolysis_kcal_per_mol": 82.5}
{"bond": "C-H", "radicals_formed": "C=CC([CH]O)SC=CO + [H]", "enthalpy_of_homolysis_kcal_per_mol": 93.8}
{"bond": "O-H", "radicals_formed": "C=CC(C[O])SC=CO + [H]", "enthalpy_of_homolysis_kcal_per_mol": 106.2}
{"bond": "C-H", "radicals_formed": "C=CC(CO)S[C]=CO + [H]", "enthalpy_of_homolysis_kcal_per_mol": 105.8}
{"bond": "C-H", "radicals_formed": "C=CC(CO)SC=[C]O + [H]", "enthalpy_of_homolysis_kcal_per_mol": 108.8}
{"bond": "O-H", "radicals_formed": "C=CC(CO)SC=C[O] + [H]", "enthalpy_of_homolysis_kcal_per_mol": 81.0}

**C=CC(Cc1ccccc1)SC=CCO**

{"bond": "C-C", "radicals_formed": "[CH]=C + OCC=CS[CH]Cc1ccccc1", "enthalpy_of_homolysis_kcal_per_mol": 93.3}
{"bond": "C-C", "radicals_formed": "C=C[CH]SC=CCO + [CH2]c1ccccc1", "enthalpy_of_homolysis_kcal_per_mol": 61.2}
{"bond": "C-C", "radicals_formed": "[CH2]C(C=C)SC=CCO + [c]1ccccc1", "enthalpy_of_homolysis_kcal_per_mol": 103.5}
{"bond": "C-S", "radicals_formed": "C=C[CH]Cc1ccccc1 + OCC=C[S]", "enthalpy_of_homolysis_kcal_per_mol": 54.8}
{"bond": "C-S", "radicals_formed": "C=CC([S])Cc1ccccc1 + [CH]=CCO", "enthalpy_of_homolysis_kcal_per_mol": 87.8}
{"bond": "C-C", "radicals_formed": "[CH]=CSC(C=C)Cc1ccccc1 + [CH2]O", "enthalpy_of_homolysis_kcal_per_mol": 98.4}
{"bond": "C-O", "radicals_formed": "[CH2]C=CSC(C=C)Cc1ccccc1 + [OH]", "enthalpy_of_homolysis_kcal_per_mol": 77.0}
{"bond": "C-H", "radicals_formed": "[CH]=CC(Cc1ccccc1)SC=CCO + [H]", "enthalpy_of_homolysis_kcal_per_mol": 111.4}
{"bond": "C-H", "radicals_formed": "C=[C]C(Cc1ccccc1)SC=CCO + [H]", "enthalpy_of_homolysis_kcal_per_mol": 108.8}
{"bond": "C-H", "radicals_formed": "C=C[C](Cc1ccccc1)SC=CCO + [H]", "enthalpy_of_homolysis_kcal_per_mol": 82.5}
{"bond": "C-H", "radicals_formed": "C=CC([CH]c1ccccc1)SC=CCO + [H]", "enthalpy_of_homolysis_kcal_per_mol": 87.6}
{"bond": "C-H", "radicals_formed": "C=CC(Cc1[c]cccc1)SC=CCO + [H]", "enthalpy_of_homolysis_kcal_per_mol": 112.1}
{"bond": "C-H", "radicals_formed": "C=CC(Cc1c[c]ccc1)SC=CCO + [H]", "enthalpy_of_homolysis_kcal_per_mol": 112.6}
{"bond": "C-H", "radicals_formed": "C=CC(Cc1cc[c]cc1)SC=CCO + [H]", "enthalpy_of_homolysis_kcal_per_mol": 113.1}
{"bond": "C-H", "radicals_formed": "C=CC(Cc1ccccc1)S[C]=CCO + [H]", "enthalpy_of_homolysis_kcal_per_mol": 103.3}
{"bond": "C-H", "radicals_formed": "C=CC(Cc1ccccc1)SC=[C]CO + [H]", "enthalpy_of_homolysis_kcal_per_mol": 108.8}
{"bond": "C-H", "radicals_formed": "C=CC(Cc1ccccc1)SC=C[CH]O + [H]", "enthalpy_of_homolysis_kcal_per_mol": 79.9}
{"bond": "O-H", "radicals_formed": "C=CC(Cc1ccccc1)SC=CC[O] + [H]", "enthalpy_of_homolysis_kcal_per_mol": 104.8}

**C=CC(Cc1ccccc1)SC=CP(C)C**

{"bond": "C-C", "radicals_formed": "[CH]=C + CP(C)C=CS[CH]Cc1ccccc1", "enthalpy_of_homolysis_kcal_per_mol": 95.1}
{"bond": "C-C", "radicals_formed": "C=C[CH]SC=CP(C)C + [CH2]c1ccccc1", "enthalpy_of_homolysis_kcal_per_mol": 60.1}
{"bond": "C-C", "radicals_formed": "[CH2]C(C=C)SC=CP(C)C + [c]1ccccc1", "enthalpy_of_homolysis_kcal_per_mol": 102.9}
{"bond": "C-S", "radicals_formed": "C=C[CH]Cc1ccccc1 + CP(C)C=C[S]", "enthalpy_of_homolysis_kcal_per_mol": 53.4}
{"bond": "C-S", "radicals_formed": "C=CC([S])Cc1ccccc1 + [CH]=CP(C)C", "enthalpy_of_homolysis_kcal_per_mol": 86.6}
{"bond": "C-P", "radicals_formed": "[CH]=CSC(C=C)Cc1ccccc1 + C[P]C", "enthalpy_of_homolysis_kcal_per_mol": 85.7}
{"bond": "C-P", "radicals_formed": "C=CC(Cc1ccccc1)SC=C[P]C + [CH3]", "enthalpy_of_homolysis_kcal_per_mol": 69.1}
{"bond": "C-H", "radicals_formed": "[CH]=CC(Cc1ccccc1)SC=CP(C)C + [H]", "enthalpy_of_homolysis_kcal_per_mol": 111.0}
{"bond": "C-H", "radicals_formed": "C=[C]C(Cc1ccccc1)SC=CP(C)C + [H]", "enthalpy_of_homolysis_kcal_per_mol": 108.9}
{"bond": "C-H", "radicals_formed": "C=C[C](Cc1ccccc1)SC=CP(C)C + [H]", "enthalpy_of_homolysis_kcal_per_mol": 83.2}
{"bond": "C-H", "radicals_formed": "C=CC([CH]c1ccccc1)SC=CP(C)C + [H]", "enthalpy_of_homolysis_kcal_per_mol": 90.0}
{"bond": "C-H", "radicals_formed": "C=CC(Cc1[c]cccc1)SC=CP(C)C + [H]", "enthalpy_of_homolysis_kcal_per_mol": 112.5}
{"bond": "C-H", "radicals_formed": "C=CC(Cc1c[c]ccc1)SC=CP(C)C + [H]", "enthalpy_of_homolysis_kcal_per_mol": 112.5}
{"bond": "C-H", "radicals_formed": "C=CC(Cc1cc[c]cc1)SC=CP(C)C + [H]", "enthalpy_of_homolysis_kcal_per_mol": 112.9}
{"bond": "C-H", "radicals_formed": "C=CC(Cc1ccccc1)S[C]=CP(C)C + [H]", "enthalpy_of_homolysis_kcal_per_mol": 102.1}
{"bond": "C-H", "radicals_formed": "C=CC(Cc1ccccc1)SC=[C]P(C)C + [H]", "enthalpy_of_homolysis_kcal_per_mol": 102.3}
{"bond": "C-H", "radicals_formed": "[CH2]P(C)C=CSC(C=C)Cc1ccccc1 + [H]", "enthalpy_of_homolysis_kcal_per_mol": 97.7}

**C=CC(Cl)SC=CS(C)(=O)=O**

{"bond": "C-C", "radicals_formed": "[CH]=C + CS(=O)(=O)C=CS[CH]Cl", "enthalpy_of_homolysis_kcal_per_mol": 94.4}
{"bond": "C-Cl", "radicals_formed": "C=C[CH]SC=CS(C)(=O)=O + [Cl]", "enthalpy_of_homolysis_kcal_per_mol": 64.8}
{"bond": "C-S", "radicals_formed": "C=C[CH]Cl + CS(=O)(=O)C=C[S]", "enthalpy_of_homolysis_kcal_per_mol": 54.8}
{"bond": "C-S", "radicals_formed": "C=CC([S])Cl + [CH]=CS(C)(=O)=O", "enthalpy_of_homolysis_kcal_per_mol": 88.5}
{"bond": "C-S", "radicals_formed": "[CH]=CSC(Cl)C=C + C[S](=O)=O", "enthalpy_of_homolysis_kcal_per_mol": 81.9}
{"bond": "C-S", "radicals_formed": "C=CC(Cl)SC=C[S](=O)=O + [CH3]", "enthalpy_of_homolysis_kcal_per_mol": 72.1}
{"bond": "C-H", "radicals_formed": "[CH]=CC(Cl)SC=CS(C)(=O)=O + [H]", "enthalpy_of_homolysis_kcal_per_mol": 112.5}
{"bond": "C-H", "radicals_formed": "C=[C]C(Cl)SC=CS(C)(=O)=O + [H]", "enthalpy_of_homolysis_kcal_per_mol": 109.0}
{"bond": "C-H", "radicals_formed": "C=C[C](Cl)SC=CS(C)(=O)=O + [H]", "enthalpy_of_homolysis_kcal_per_mol": 81.5}
{"bond": "C-H", "radicals_formed": "C=CC(Cl)S[C]=CS(C)(=O)=O + [H]", "enthalpy_of_homolysis_kcal_per_mol": 105.4}
{"bond": "C-H", "radicals_formed": "C=CC(Cl)SC=[C]S(C)(=O)=O + [H]", "enthalpy_of_homolysis_kcal_per_mol": 112.6}
{"bond": "C-H", "radicals_formed": "[CH2]S(=O)(=O)C=CSC(Cl)C=C + [H]", "enthalpy_of_homolysis_kcal_per_mol": 103.8}

**C=CC(N)SC=CC#CC**

{"bond": "C-C", "radicals_formed": "[CH]=C + CC#CC=CS[CH]N", "enthalpy_of_homolysis_kcal_per_mol": 91.7}
{"bond": "C-N", "radicals_formed": "C=C[CH]SC=CC#CC + [NH2]", "enthalpy_of_homolysis_kcal_per_mol": 69.6}
{"bond": "C-S", "radicals_formed": "C=C[CH]N + CC#CC=C[S]", "enthalpy_of_homolysis_kcal_per_mol": 45.3}
{"bond": "C-S", "radicals_formed": "C=CC(N)[S] + [CH]=CC#CC", "enthalpy_of_homolysis_kcal_per_mol": 90.0}
{"bond": "C-C", "radicals_formed": "[CH]=CSC(N)C=C + [C]#CC", "enthalpy_of_homolysis_kcal_per_mol": 138.5}
{"bond": "C-C", "radicals_formed": "[C]#CC=CSC(N)C=C + [CH3]", "enthalpy_of_homolysis_kcal_per_mol": 118.7}
{"bond": "C-H", "radicals_formed": "[CH]=CC(N)SC=CC#CC + [H]", "enthalpy_of_homolysis_kcal_per_mol": 111.6}
{"bond": "C-H", "radicals_formed": "C=[C]C(N)SC=CC#CC + [H]", "enthalpy_of_homolysis_kcal_per_mol": 109.8}
{"bond": "C-H", "radicals_formed": "C=C[C](N)SC=CC#CC + [H]", "enthalpy_of_homolysis_kcal_per_mol": 77.9}
{"bond": "N-H", "radicals_formed": "C=CC([NH])SC=CC#CC + [H]", "enthalpy_of_homolysis_kcal_per_mol": 100.3}
{"bond": "C-H", "radicals_formed": "C=CC(N)S[C]=CC#CC + [H]", "enthalpy_of_homolysis_kcal_per_mol": 104.2}
{"bond": "C-H", "radicals_formed": "C=CC(N)SC=[C]C#CC + [H]", "enthalpy_of_homolysis_kcal_per_mol": 101.2}
{"bond": "C-H", "radicals_formed": "[CH2]C#CC=CSC(N)C=C + [H]", "enthalpy_of_homolysis_kcal_per_mol": 87.0}

**C=CC(N)SC=CC(=O)O**

{"bond": "C-C", "radicals_formed": "[CH]=C + N[CH]SC=CC(=O)O", "enthalpy_of_homolysis_kcal_per_mol": 92.0}
{"bond": "C-N", "radicals_formed": "C=C[CH]SC=CC(=O)O + [NH2]", "enthalpy_of_homolysis_kcal_per_mol": 72.1}
{"bond": "C-S", "radicals_formed": "C=C[CH]N + O=C(O)C=C[S]", "enthalpy_of_homolysis_kcal_per_mol": 50.6}
{"bond": "C-S", "radicals_formed": "C=CC(N)[S] + [CH]=CC(=O)O", "enthalpy_of_homolysis_kcal_per_mol": 89.9}
{"bond": "C-C", "radicals_formed": "[CH]=CSC(N)C=C + O=[C]O", "enthalpy_of_homolysis_kcal_per_mol": 106.0}
{"bond": "C-O", "radicals_formed": "C=CC(N)SC=C[C]=O + [OH]", "enthalpy_of_homolysis_kcal_per_mol": 109.2}
{"bond": "C-H", "radicals_formed": "[CH]=CC(N)SC=CC(=O)O + [H]", "enthalpy_of_homolysis_kcal_per_mol": 111.6}
{"bond": "C-H", "radicals_formed": "C=[C]C(N)SC=CC(=O)O + [H]", "enthalpy_of_homolysis_kcal_per_mol": 110.5}
{"bond": "C-H", "radicals_formed": "C=C[C](N)SC=CC(=O)O + [H]", "enthalpy_of_homolysis_kcal_per_mol": 78.1}
{"bond": "N-H", "radicals_formed": "C=CC([NH])SC=CC(=O)O + [H]", "enthalpy_of_homolysis_kcal_per_mol": 101.4}
{"bond": "C-H", "radicals_formed": "C=CC(N)S[C]=CC(=O)O + [H]", "enthalpy_of_homolysis_kcal_per_mol": 103.7}
{"bond": "C-H", "radicals_formed": "C=CC(N)SC=[C]C(=O)O + [H]", "enthalpy_of_homolysis_kcal_per_mol": 113.2}
{"bond": "O-H", "radicals_formed": "C=CC(N)SC=CC([O])=O + [H]", "enthalpy_of_homolysis_kcal_per_mol": 109.5}